Calculated positions (bohr), a relaxed molecule. Atoms in the order of the SMILES, hydrogens last

C=CC[C@H](O)S:

{"atoms": ["C", "C", "C", "C", "O", "S", "H", "H", "H", "H", "H", "H", "H", "H"],
 "positions": [[-0.837, 2.429, -3.204], [-0.265, 2.063, -0.78], [-1.538, 0.145, 0.861], [0.261, -1.875, 1.848], [2.108, -0.634, 3.316], [1.621, -3.831, -0.621], [-2.295, 1.329, -4.126], [0.122, 3.843, -4.322], [1.207, 3.181, 0.099], [-3.069, -0.773, -0.162], [-2.337, 1.08, 2.521], [-0.799, -3.228, 2.995], [3.437, -1.82, 3.659], [2.382, -1.909, -2.082]]}

Bonds of each atom but hydrogen, with their lengths:
C1: C2 2.517, H7 2.046, H8 2.042
C2: C1 2.517, C3 2.827, H9 2.047
C3: C2 2.827, C4 2.879, H10 2.057, H11 2.066
C4: C3 2.879, O5 2.666, S6 3.431, H12 2.066
O5: C4 2.666, H13 1.814
S6: C4 3.431, H14 2.531

C4 [C@H]: H12, O5, S6 anticlockwise seen from C3